# Enthalpies of isomers, calculated (isolated molecules, 298.15 K)

## C10H13NO (±2 kJ/mol)

| isomer | ΔH relative to the lowest isomer listed (kJ/mol) |
| --- | --- |
| CC(=O)NCCc1ccccc1 | 0 |
| COC/C=C/C=C/C=C/CC#N | 275 |
| Cc1ccc([C@@H]2C[N@@]2CO)cc1 | 171 |
| Nc1ccc([C@@H]2C[C@@H]2CO)cc1 | 136 |
| CC(=O)c1cnccc1C(C)C | 61 |

## C7H9N5O2 (±3 kJ/mol)

| isomer | ΔH relative to the lowest isomer listed (kJ/mol) |
| --- | --- |
| CC(=O)Nc1cc(NC(C)=O)nnn1 | 0 |
| CC(C)(C#Cc1nnn[nH]1)C[N+](=O)[O-] | 484 |
| CCOc1cc(Cc2nnn[nH]2)on1 | 233 |
| N#Cc1cnnn1[C@@H](CN)CC(=O)O | 37 |
| C[C@@H](O)ONc1nncnc1CC#N | 240 |

## C5H10O2 (±0.7 kJ/mol)

| isomer | ΔH relative to the lowest isomer listed (kJ/mol) |
| --- | --- |
| O[C@@H]1CC[C@@H](O)C1 | 5 |
| O[C@@H]1CC[C@H](O)C1 | 0 |

## C7H12F3NO2 (±1 kJ/mol)

| isomer | ΔH relative to the lowest isomer listed (kJ/mol) |
| --- | --- |
| CCO[C@@H]1CNC[C@@H]1OC(F)(F)F | 9 |
| CCO[C@@H]1CNC[C@H]1OC(F)(F)F | 0 |

## C15H16 (±3 kJ/mol)

| isomer | ΔH relative to the lowest isomer listed (kJ/mol) |
| --- | --- |
| CC#Cc1cccc(/C=C/C2CCC2)c1 | 286 |
| CCCc1cccc(-c2ccccc2)c1 | 0 |
| Cc1cccc(CCc2ccccc2)c1 | 3 |
| CCc1cccc2ccc(C3CC3)cc12 | 67 |

## C6H12BrNO (±0.8 kJ/mol)

| isomer | ΔH relative to the lowest isomer listed (kJ/mol) |
| --- | --- |
| CC(C)(C)/C(CBr)=N\O | 10 |
| CC(C)(C)/C(CBr)=N/O | 0 |